# Heats of reaction, calculated (isolated molecules, 298.15 K, ±0.8 kcal/mol)

reaction: heat of reaction (kcal/mol); Gibbs energy of reaction (kcal/mol); log10 K
- N#CCS(=O)(=O)NCO + O = NC(=O)CS(=O)(=O)NCO: -23.4; -11.3; 8.3
- O=C(O)CCC(O)c1ccc([N+](=O)[O-])cc1 + 3 [H][H] = Nc1ccc(C(O)CCC(=O)O)cc1 + 2 O: -108.8; -106.4; 78.0
- C[Si](C)(C)C1CCC(C(F)F)C1=O + CO = COC1(O)C(C(F)F)CCC1[Si](C)(C)C: -6.1; 6.9; -5.1